**Conformers (computed, isolated molecules, atoms numbered as in the SMILES, hydrogens last, ±0.4 kJ/mol)**

C1CC[C@H]2CCCCNC[C@@H]2CC1

conformer	shape	ΔE (kJ/mol)
1	differs in other angles	0.00
2	differs in other angles	1.69
3	differs in other angles	5.86
4	differs in other angles	6.27
5	differs in other angles	7.67

COC(=O)/C=N/CC(C)(C)C

conformer	shape	ΔE (kJ/mol)
1	C1-O2-C3-O4 0°; O2-C3-C5-N6 -2°; C5-N6-C7-C8 -125°; N6-C7-C8-C9 60°	0.00
2	C1-O2-C3-O4 0°; O2-C3-C5-N6 178°; C5-N6-C7-C8 -124°; N6-C7-C8-C9 180°	3.11

COC(=O)/C=N\CC(C)(C)C

conformer	shape	ΔE (kJ/mol)
1	C1-O2-C3-O4 0°; O2-C3-C5-N6 -178°; C5-N6-C7-C8 178°; N6-C7-C8-C9 -179°	0.00
2	C1-O2-C3-O4 -1°; O2-C3-C5-N6 -164°; C5-N6-C7-C8 -114°; N6-C7-C8-C9 -179°	2.77
3	C1-O2-C3-O4 -1°; O2-C3-C5-N6 -158°; C5-N6-C7-C8 -118°; N6-C7-C8-C9 -179°	2.86

CC(C)(C)[C@H](O)[C@H](O)Cc1ccc([N+](=O)[O-])cc1

conformer	shape	ΔE (kJ/mol)
1	C1-C2-C5-O6 73°; C2-C5-O6-H29 59°; C2-C5-C7-O8 -55°; C5-C7-O8-H31 -176°; C5-C7-C9-C10 -178°	0.00
2	C1-C2-C5-O6 -46°; C2-C5-O6-H29 62°; C2-C5-C7-O8 -57°; C5-C7-O8-H31 78°; C5-C7-C9-C10 56°	6.17
3	C1-C2-C5-O6 -172°; C2-C5-O6-H29 67°; C2-C5-C7-O8 -153°; C5-C7-O8-H31 -58°; C5-C7-C9-C10 -156°	6.28
4	C1-C2-C5-O6 53°; C2-C5-O6-H29 -174°; C2-C5-C7-O8 -171°; C5-C7-O8-H31 64°; C5-C7-C9-C10 63°	9.28

Nc1cnc(Sc2ccc3c(n2)CCOC3)c(S)c1

conformer	shape	ΔE (kJ/mol)
1	H20-N1-C2-C3 -24°; N4-C5-S6-C7 -107°; C5-S6-C7-C8 20°; C5-C17-S18-H31 9°	0.00
2	H20-N1-C2-C3 25°; N4-C5-S6-C7 105°; C5-S6-C7-C8 177°; C5-C17-S18-H31 -8°	1.23
3	H20-N1-C2-C3 25°; N4-C5-S6-C7 -107°; C5-S6-C7-C8 -177°; C5-C17-S18-H31 8°	1.41
4	H20-N1-C2-C3 -157°; N4-C5-S6-C7 -106°; C5-S6-C7-C8 161°; C5-C17-S18-H31 -49°	4.46
5	H20-N1-C2-C3 -24°; N4-C5-S6-C7 108°; C5-S6-C7-C8 -167°; C5-C17-S18-H31 49°	4.61

NC(=O)/C=N/OC(=O)Cc1ccc(F)cc1

conformer	shape	ΔE (kJ/mol)
1	H17-N1-C2-O3 -1°; N1-C2-C4-N5 -1°; C4-N5-O6-C7 -180°; N5-O6-C7-O8 -3°; O6-C7-C9-C10 -86°	0.00
2	H17-N1-C2-O3 -180°; N1-C2-C4-N5 0°; C4-N5-O6-C7 -176°; N5-O6-C7-O8 -1°; O6-C7-C9-C10 -82°	0.10
3	H17-N1-C2-O3 0°; N1-C2-C4-N5 -1°; C4-N5-O6-C7 179°; N5-O6-C7-O8 -3°; O6-C7-C9-C10 -88°	0.19
4	H17-N1-C2-O3 1°; N1-C2-C4-N5 1°; C4-N5-O6-C7 180°; N5-O6-C7-O8 1°; O6-C7-C9-C10 -164°	1.79